**Tautomeric equilibria, calculated (gas phase, 298.15 K, ±1.4 to 3 kJ/mol)**

tautomer A: tautomer B | ΔH (A to B) (kJ/mol) | ΔG (A to B) (kJ/mol) | B at equilibrium (%)
CC(=O)C(N)C(=O)NCN: CC(O)=C(N)C(O)=NCN | 61 | 65 | <1
CC(=O)C(N)C(=O)NCN: CC(O)C(=N)C(O)=NCN | 83 | 85 | <1
CC(=O)C(N)C(=O)NCN: CC(=O)C(=N)C(O)NCN | 108 | 109 | <1
CC(=O)C(N)C(=O)NCN: C=C(O)C(N)=C(O)NCN | 139 | 142 | <1
C=CC(O)CC=O: C=CC(O)C=CO | 37 | 38 | <1
CSc1ccnc(C(C)C)c1: CSC1=CC(=C(C)C)NC=C1 | 98 | 92 | <1
C=CC(OC(=O)Cc1ccccc1)C(=O)OC: C=CC(OC(O)=Cc1ccccc1)C(=O)OC | 92 | 93 | <1
C=CC(OC(=O)Cc1ccccc1)C(=O)OC: C=CC(OC(=O)Cc1ccccc1)=C(O)OC | 91 | 90 | <1
C=CC(OC(=O)Cc1ccccc1)C(=O)OC: C=CC(OC(O)=Cc1ccccc1)=C(O)OC | 179 | 176 | <1
C=CNC(C=C)c1ccc(Cl)cc1: C=CC(N=CC)c1ccc(Cl)cc1 | -21 | -25 | >99
CC(=O)NCC(=O)CC(C)(C)C: C=C(O)NCC(=O)CC(C)(C)C | 105 | 109 | <1
CC(=O)NCC(=O)CC(C)(C)C: CC(=O)NCC(O)=CC(C)(C)C | 39 | 42 | <1
CC(=O)NCC(=O)CC(C)(C)C: CC(=O)NC=C(O)CC(C)(C)C | 28 | 33 | <1
CC(=O)NCC(=O)CC(C)(C)C: C=C(O)NC=C(O)CC(C)(C)C | 145 | 145 | <1
C=NC(=O)COC(C)=O: C=NC(O)=COC(C)=O | 49 | 49 | <1
C=NC(=O)COC(C)=O: C=NC(=O)COC(=C)O | 118 | 122 | <1
C=NC(=O)COC(C)=O: C=NC(O)=COC(=C)O | 155 | 158 | <1
C#CCNC(=O)c1cccc(OC)c1: C#CCN=C(O)c1cccc(OC)c1 | 53 | 56 | <1
CCS(=O)(=O)NCC(=O)O: CCS(=O)(=O)NC=C(O)O | 79 | 80 | <1
CC(=O)OC(C)[N+](=O)[O-]: CC(=O)OC(C)=[N+]([O-])O | 70 | 67 | <1
CC(=O)OC(C)[N+](=O)[O-]: C=C(O)OC(C)=[N+]([O-])O | 167 | 168 | <1
CC(=O)OC(C)[N+](=O)[O-]: C=C(O)OC(C)[N+](=O)[O-] | 111 | 112 | <1
CSCNOC(C)=O: C=C(O)ONCSC | 113 | 112 | <1
O=C(CCl)C(O)O: O=C(O)C(O)CCl | -70 | -68 | >99
O=C(CCl)C(O)O: OC(=CCl)C(O)O | 30 | 32 | <1
O=C(CCl)C(O)O: OC(O)=C(O)CCl | 24 | 23 | <1